# Isomers of C18H35FNO2P (computed, isolated molecules, 298.15 K, machine-learned potential, ±0.014 eV)

isomer                                                                    relative enthalpy (eV)
CN[C@@H]1CC[C@@]2([P@](C)[C@](C)(COC(C)C)C(C)C)[C@H]([C@@H]1F)[C@@H]2O    1.500
CN[C@@H]1CC[C@@]2([P@@](C)[C@@](C)(COC(C)C)C(C)C)[C@@H]([C@H]1F)[C@@H]2O  0.000
CN[C@@H]1CC[C@@]2([P@@](C)[C@](C)(COC(C)C)C(C)C)[C@@H]([C@@H]1F)[C@H]2O   0.018